Geometry, computed (isolated molecules, Å, at the energy minimum)

22
C7H10N2O2S
H -1.882 2.167 -0.999
C -0.920 1.678 -0.958
C 0.407 -0.222 -0.183
O -3.324 0.751 0.315
H 0.115 3.159 -2.116
H -1.072 -0.527 2.420
N 0.493 -1.405 0.534
C 1.412 1.564 -1.481
H 1.990 -2.440 -0.568
H 2.478 -0.142 -0.758
C 1.708 -2.192 0.459
C 1.522 0.357 -0.801
H -0.355 -1.951 0.475
H -1.855 0.961 2.467
H 2.292 1.980 -1.952
C 0.196 2.228 -1.576
S -2.236 -0.130 0.572
H 1.548 -3.115 1.009
O -2.334 -1.533 0.308
H 2.535 -1.661 0.927
C -0.815 0.478 -0.266
N -1.903 -0.004 2.171
SMILES: CNc1ccccc1S(N)(=O)=O

29
C10H17NSi
Si -1.058 -0.692 -0.940
C 2.067 1.171 1.147
H 3.823 0.084 -1.545
C -1.799 -1.906 0.288
H 0.293 2.434 2.958
C -0.858 -1.593 -2.564
H -0.443 -0.945 -3.337
C 1.727 -0.257 -1.194
C 2.987 0.248 -0.882
H 2.217 1.726 2.061
H -2.124 -1.454 1.227
C 3.145 0.971 0.291
H 1.608 -0.812 -2.116
C 0.806 0.655 0.834
H -1.088 -2.697 0.529
N -0.280 0.883 1.677
C -2.231 0.743 -1.177
H -1.885 1.387 -1.987
C 0.615 -0.067 -0.369
H -2.297 1.352 -0.275
H 4.111 1.379 0.555
H -1.835 -1.937 -2.909
H 0.660 0.821 3.588
C -0.062 1.406 3.009
H -0.962 0.145 1.650
H -2.680 -2.373 -0.155
H -0.212 -2.468 -2.472
H -1.012 1.409 3.537
H -3.232 0.391 -1.430
SMILES: CNc1ccccc1[Si](C)(C)C

57
C19H33N5
H -2.491 4.436 0.421
H -1.669 -2.510 -2.794
H 3.776 0.341 0.303
C -3.848 0.474 0.551
N 0.355 1.656 0.862
H -0.852 1.589 4.818
H 5.147 0.611 -1.726
H 0.798 1.990 2.892
H -0.385 -0.279 -2.020
C -2.520 3.369 0.206
H 4.168 -1.254 -3.072
H -3.211 3.192 -0.623
H 4.058 -1.602 -1.353
H -2.250 0.540 4.535
C 1.803 -2.494 -2.744
H 3.619 1.982 -0.300
C -1.623 1.316 4.096
C 3.692 -0.937 -2.142
C -0.121 -0.426 3.148
H 3.750 1.148 -2.642
H 0.359 -3.393 -4.076
C -2.369 -0.889 1.542
H -0.809 -3.902 -2.141
C -0.077 1.906 2.244
C 1.467 -0.671 -0.978
N -0.485 -2.183 -1.050
H 1.855 -0.388 -3.056
C -0.724 -2.830 -2.334
C -0.976 0.792 2.815
H -1.793 -1.720 1.901
C -2.956 1.245 1.262
H 0.203 -1.667 -3.897
H -0.709 -1.186 3.660
C 4.066 0.501 -1.818
H 1.917 -3.207 -1.924
H 1.408 1.472 -1.245
H -1.528 3.045 -0.099
C -3.479 -0.880 0.732
H 2.523 -2.780 -3.515
N 1.414 1.012 0.806
N -2.035 0.406 1.861
C 2.180 -1.087 -2.271
N -2.896 2.648 1.427
H -0.631 2.840 2.235
C 3.392 0.939 -0.528
H -3.794 2.978 1.750
C 0.398 -2.587 -3.342
H 0.337 -0.861 2.261
C -0.054 -0.790 -1.104
H 0.679 -0.112 3.816
H -2.233 2.191 3.883
H 1.778 -1.356 -0.179
H -4.669 0.858 -0.032
H -3.965 -1.750 0.325
C 1.879 0.752 -0.566
H -1.333 -2.229 -0.502
H -0.533 -0.265 -0.280
SMILES: CNc1cccn1C(C)(C)C/N=N/[C@H]1CCC[C@H]2CCCNC[C@@H]21

57
C19H33N5
C -0.580 -0.669 -2.530
H -0.141 -1.951 -0.845
N 3.310 2.855 -0.830
C -2.166 -3.290 0.769
H -2.721 1.014 4.323
H 0.939 -0.094 -3.934
C -1.400 -2.520 1.616
H -4.309 -3.055 0.160
H -4.223 -0.906 1.748
C 0.566 -3.868 1.406
H 2.529 0.522 -1.924
H -3.580 -0.525 4.190
H -0.108 2.024 -2.021
H 0.472 -1.867 1.858
H -0.955 -1.476 -3.160
H -1.298 -1.727 4.599
H 0.066 -4.773 1.748
H 4.135 2.355 -0.534
N 0.001 0.211 1.385
C 1.379 2.517 -3.485
H -0.727 1.488 2.839
C 0.374 -1.234 -1.487
C 0.986 -0.134 -0.622
C -0.873 -0.846 4.120
H 2.069 1.966 -4.134
N -0.070 -2.710 2.003
H -0.560 0.800 -4.114
H -3.699 0.685 2.901
H -0.801 -0.047 4.858
H 2.330 1.641 0.494
H 0.545 -3.862 0.309
H -1.442 -0.225 -2.029
C -3.459 -2.705 0.720
H 0.127 -1.094 3.786
N -0.104 0.448 0.172
C -1.124 0.734 2.156
C 0.126 0.381 -3.374
C 1.654 0.980 -1.447
H -1.831 -4.171 0.250
H 3.902 2.467 -2.847
C -3.441 -1.605 1.528
H 4.167 4.096 -2.241
H 1.725 -0.561 0.064
C -1.788 -0.375 2.988
C 2.151 3.682 -2.870
N -2.185 -1.490 2.108
H 1.195 -1.761 -1.983
H -1.851 1.191 1.480
H 1.602 -3.904 1.735
H 2.384 4.385 -3.672
C 3.465 3.261 -2.224
H 1.287 2.769 -0.327
C -3.033 0.233 3.632
H 1.541 4.230 -2.148
C 0.716 1.518 -2.537
C 2.125 2.084 -0.483
H 0.599 2.911 -4.141
SMILES: CNc1cccn1C(C)(C)C/N=N/[C@H]1CCC[C@@H]2CCCNC[C@H]21